Vibrations, calculated (isolated molecules, harmonic):

**C[C@@H]1CC[C@@H]2[C@@H](CCN[C@H]2N(C)[C@@H](OC(C)(C)C)c2nnc[nH]2)C1, C18H33N5O**

Vibrational wavenumbers, cm⁻¹: 28, 47, 49, 53, 66, 70, 100, 110, 127, 147, 159, 176, 206, 208, 216, 234, 240, 253, 266, 272, 282, 291, 307, 314, 325, 334, 364, 385, 397, 417, 426, 440, 472, 480, 484, 511, 543, 587, 590, 623, 642, 688, 694, 732, 738, 770, 773, 814, 834, 848, 860, 873, 887, 902, 925, 935, 944, 947, 954, 960, 971, 972, 1005, 1008, 1028, 1030, 1044, 1048, 1052, 1053, 1061, 1069, 1078, 1087, 1099, 1106, 1112, 1142, 1155, 1167, 1183, 1184, 1216, 1225, 1229, 1231, 1259, 1263, 1274, 1278, 1286, 1294, 1312, 1331, 1333, 1340, 1346, 1348, 1356, 1372, 1380, 1386, 1390, 1399, 1404, 1405, 1408, 1410, 1412, 1414, 1429, 1432, 1442, 1456, 1477, 1480, 1481, 1484, 1487, 1489, 1492, 1495, 1498, 1504, 1504, 1505, 1508, 1509, 1518, 1525, 1533, 1566, 2983, 2990, 2995, 3002, 3012, 3017, 3023, 3023, 3032, 3036, 3040, 3042, 3044, 3045, 3055, 3058, 3062, 3067, 3080, 3084, 3088, 3096, 3105, 3114, 3116, 3119, 3123, 3128, 3138, 3162, 3277, 3548, 3669
Zero-point energy: 320.9 kcal/mol
Entropy at 298.15 K (vibrations below 60 cm^-1 counted as 60): 674.9 J/(mol K)
Rotational constants (GHz): 0.284, 0.205, 0.189

**C[C@@H]1CC[C@@H]2[C@H](N[C@@H](/C=N/O)C[C@@H]2P(C)C)[C@@H]1N(C)C, C15H30N3OP**

Vibrational wavenumbers, cm⁻¹: 40, 52, 63, 70, 101, 106, 132, 152, 165, 187, 198, 212, 218, 222, 238, 248, 260, 262, 267, 272, 277, 296, 304, 320, 335, 350, 361, 378, 392, 403, 444, 469, 479, 548, 570, 597, 626, 666, 699, 709, 719, 752, 812, 817, 836, 847, 870, 884, 889, 901, 922, 940, 950, 962, 967, 973, 975, 1012, 1027, 1049, 1056, 1078, 1081, 1090, 1104, 1110, 1125, 1142, 1167, 1175, 1182, 1197, 1207, 1218, 1245, 1259, 1270, 1275, 1298, 1303, 1314, 1318, 1327, 1331, 1336, 1342, 1349, 1357, 1374, 1379, 1388, 1394, 1400, 1412, 1415, 1431, 1436, 1451, 1466, 1471, 1476, 1479, 1485, 1486, 1492, 1495, 1499, 1502, 1507, 1511, 1515, 1519, 1532, 1705, 2959, 2968, 2972, 2976, 2984, 2996, 3007, 3019, 3022, 3024, 3032, 3035, 3039, 3052, 3057, 3062, 3070, 3090, 3094, 3096, 3105, 3105, 3107, 3114, 3115, 3136, 3147, 3150, 3469, 3838
Zero-point energy: 280.4 kcal/mol
Entropy at 298.15 K (vibrations below 60 cm^-1 counted as 60): 634.1 J/(mol K)
Rotational constants (GHz): 0.393, 0.252, 0.186

**C[C@@H]1CC[C@@H]2[C@H](N[C@@H](/C=N\O)C[C@@H]2P(C)C)[C@H]1N(C)C, C15H30N3OP**

Vibrational wavenumbers, cm⁻¹: 42, 49, 60, 71, 82, 113, 124, 128, 152, 189, 195, 202, 214, 229, 234, 244, 246, 262, 272, 283, 288, 292, 308, 316, 356, 370, 379, 409, 413, 441, 461, 502, 525, 537, 556, 579, 596, 633, 691, 699, 723, 749, 828, 836, 845, 865, 878, 880, 887, 908, 914, 921, 933, 952, 972, 980, 1012, 1022, 1040, 1064, 1071, 1079, 1092, 1101, 1108, 1126, 1139, 1150, 1160, 1172, 1182, 1192, 1202, 1210, 1227, 1242, 1268, 1274, 1286, 1294, 1315, 1321, 1324, 1328, 1331, 1339, 1341, 1347, 1366, 1369, 1378, 1393, 1395, 1406, 1410, 1415, 1415, 1447, 1463, 1468, 1470, 1476, 1478, 1483, 1489, 1490, 1498, 1499, 1501, 1505, 1514, 1520, 1530, 1712, 2929, 2959, 2966, 2976, 2985, 3000, 3004, 3010, 3012, 3019, 3023, 3024, 3030, 3034, 3060, 3061, 3066, 3066, 3097, 3105, 3107, 3114, 3115, 3118, 3128, 3132, 3138, 3174, 3491, 3844
Zero-point energy: 280.3 kcal/mol
Entropy at 298.15 K (vibrations below 60 cm^-1 counted as 60): 636.2 J/(mol K)
Rotational constants (GHz): 0.405, 0.235, 0.169

**C[C@@H]1CC[C@@H]2[C@H](N[C@H](/C=N/O)C[C@H]2P(C)C)[C@@H]1N(C)C, C15H30N3OP**

Vibrational wavenumbers, cm⁻¹: 41, 44, 54, 66, 72, 108, 122, 130, 148, 182, 189, 206, 220, 222, 235, 240, 254, 264, 270, 276, 282, 286, 305, 327, 340, 357, 379, 383, 394, 397, 433, 470, 483, 501, 558, 586, 597, 688, 708, 718, 731, 762, 817, 833, 835, 855, 865, 873, 884, 902, 920, 944, 955, 967, 968, 974, 978, 1020, 1025, 1045, 1052, 1074, 1084, 1089, 1097, 1115, 1126, 1140, 1154, 1175, 1180, 1185, 1205, 1214, 1241, 1246, 1263, 1275, 1290, 1309, 1315, 1315, 1324, 1326, 1332, 1347, 1356, 1368, 1375, 1382, 1384, 1395, 1398, 1408, 1411, 1428, 1434, 1439, 1466, 1470, 1475, 1476, 1485, 1488, 1491, 1494, 1496, 1499, 1503, 1508, 1509, 1525, 1536, 1701, 2928, 2967, 2972, 2982, 2988, 3001, 3005, 3012, 3020, 3025, 3030, 3034, 3038, 3057, 3060, 3066, 3071, 3079, 3093, 3098, 3100, 3106, 3107, 3108, 3123, 3133, 3146, 3147, 3507, 3842
Zero-point energy: 280.1 kcal/mol
Entropy at 298.15 K (vibrations below 60 cm^-1 counted as 60): 641.8 J/(mol K)
Rotational constants (GHz): 0.358, 0.242, 0.187